Conformers, calculated (isolated molecules, atoms numbered as in the SMILES, hydrogens last, ±0.4 kJ/mol)

CO[C@@]1(C#N)SCC[C@]1(C(C)=O)[P@@](C)CO

{"conformer": "1", "shape": "C1-O2-C3-C4 -54°; C8-C9-C10-C11 -19°; C8-C9-P13-C14 61°; C9-P13-C15-O16 -68°; P13-C15-O16-H32 89°; hydrogen bond O16-H···O12 2.02 Å", "relative_energy_kj_per_mol": 0.0}
{"conformer": "2", "shape": "C1-O2-C3-C4 -55°; C8-C9-C10-C11 163°; C8-C9-P13-C14 -27°; C9-P13-C15-O16 83°; P13-C15-O16-H32 -95°; hydrogen bond O16-H···O12 2.20 Å", "relative_energy_kj_per_mol": 3.4}
{"conformer": "3", "shape": "C1-O2-C3-C4 -54°; C8-C9-C10-C11 -13°; C8-C9-P13-C14 81°; C9-P13-C15-O16 108°; P13-C15-O16-H32 -91°; hydrogen bond O16-H···N5 2.10 Å", "relative_energy_kj_per_mol": 6.2}
{"conformer": "4", "shape": "C1-O2-C3-C4 -56°; C8-C9-C10-C11 166°; C8-C9-P13-C14 -19°; C9-P13-C15-O16 -172°; P13-C15-O16-H32 -65°", "relative_energy_kj_per_mol": 7.0}
{"conformer": "5", "shape": "C1-O2-C3-C4 31°; C8-C9-C10-C11 164°; C8-C9-P13-C14 -20°; C9-P13-C15-O16 -54°; P13-C15-O16-H32 81°; hydrogen bond O16-H···O12 2.03 Å", "relative_energy_kj_per_mol": 10.6}

CO[C@@]1(C#N)SCC[C@]1(C(C)=O)[P@](C)CO

{"conformer": "1", "shape": "C1-O2-C3-C4 -57°; C8-C9-C10-C11 147°; C8-C9-P13-C14 151°; C9-P13-C15-O16 63°; P13-C15-O16-H32 -57°; hydrogen bond O16-H···O12 1.92 Å", "relative_energy_kj_per_mol": 0.0}
{"conformer": "2", "shape": "C1-O2-C3-C4 -57°; C8-C9-C10-C11 142°; C8-C9-P13-C14 152°; C9-P13-C15-O16 66°; P13-C15-O16-H32 -59°; hydrogen bond O16-H···O12 1.90 Å", "relative_energy_kj_per_mol": 12.8}
{"conformer": "3", "shape": "C1-O2-C3-C4 -56°; C8-C9-C10-C11 167°; C8-C9-P13-C14 76°; C9-P13-C15-O16 60°; P13-C15-O16-H32 68°", "relative_energy_kj_per_mol": 14.3}
{"conformer": "4", "shape": "C1-O2-C3-C4 -58°; C8-C9-C10-C11 149°; C8-C9-P13-C14 155°; C9-P13-C15-O16 168°; P13-C15-O16-H32 -177°", "relative_energy_kj_per_mol": 15.7}

CO[C@@]1(/C(=N/O)C(F)F)S[C@@H](CCO)N(C(C)(C)C)[C@@H]1S

{"conformer": "1", "shape": "C1-O2-C3-C4 -61°; O2-C3-C4-N5 117°; C4-N5-O6-H25 -178°; C3-C4-C7-F8 -17°; S10-C11-C12-C13 -67°", "relative_energy_kj_per_mol": 0.0}
{"conformer": "2", "shape": "C1-O2-C3-C4 -67°; O2-C3-C4-N5 115°; C4-N5-O6-H25 -179°; C3-C4-C7-F8 -135°; S10-C11-C12-C13 -46°", "relative_energy_kj_per_mol": 19.3}
{"conformer": "3", "shape": "C1-O2-C3-C4 -179°; O2-C3-C4-N5 118°; C4-N5-O6-H25 -178°; C3-C4-C7-F8 100°; S10-C11-C12-C13 -57°", "relative_energy_kj_per_mol": 22.3}
{"conformer": "4", "shape": "C1-O2-C3-C4 -61°; O2-C3-C4-N5 -59°; C4-N5-O6-H25 180°; C3-C4-C7-F8 -44°; S10-C11-C12-C13 66°", "relative_energy_kj_per_mol": 23.4}
{"conformer": "5", "shape": "C1-O2-C3-C4 179°; O2-C3-C4-N5 106°; C4-N5-O6-H25 178°; C3-C4-C7-F8 -8°; S10-C11-C12-C13 62°", "relative_energy_kj_per_mol": 24.3}

CO[C@@]1(/C(=N/O)C(F)F)S[C@@H](CCO)N(C(C)(C)C)[C@H]1S

{"conformer": "1", "shape": "C1-O2-C3-C4 -57°; O2-C3-C4-N5 110°; C4-N5-O6-H25 -180°; C3-C4-C7-F8 28°; S10-C11-C12-C13 -178°", "relative_energy_kj_per_mol": 0.0}
{"conformer": "2", "shape": "C1-O2-C3-C4 -57°; O2-C3-C4-N5 115°; C4-N5-O6-H25 -180°; C3-C4-C7-F8 43°; S10-C11-C12-C13 -171°", "relative_energy_kj_per_mol": 0.3}
{"conformer": "3", "shape": "C1-O2-C3-C4 -62°; O2-C3-C4-N5 126°; C4-N5-O6-H25 -180°; C3-C4-C7-F8 122°; S10-C11-C12-C13 -60°", "relative_energy_kj_per_mol": 4.0}
{"conformer": "4", "shape": "C1-O2-C3-C4 -136°; O2-C3-C4-N5 -120°; C4-N5-O6-H25 -179°; C3-C4-C7-F8 17°; S10-C11-C12-C13 -177°", "relative_energy_kj_per_mol": 8.8}
{"conformer": "5", "shape": "C1-O2-C3-C4 -64°; O2-C3-C4-N5 128°; C4-N5-O6-H25 -180°; C3-C4-C7-F8 -119°; S10-C11-C12-C13 62°", "relative_energy_kj_per_mol": 13.0}